**Conformers, calculated (gas phase, atoms numbered as in the SMILES, hydrogens last, from a machine-learned potential, ±0.004 eV)**

**C#C[C@@H](N)C(=O)N(CCN)c1nc(C(F)(F)F)ns1**

conformer: shape | relative energy (eV)
1: C2-C3-N4-H22 -175°; C2-C3-C5-O6 -108°; C3-C5-N7-C8 5°; C5-N7-C8-C9 99°; N7-C8-C9-N10 -55° | 0.000
2: C2-C3-N4-H22 77°; C2-C3-C5-O6 -101°; C3-C5-N7-C8 2°; C5-N7-C8-C9 93°; N7-C8-C9-N10 178° | 0.091
3: C2-C3-N4-H22 58°; C2-C3-C5-O6 -27°; C3-C5-N7-C8 -4°; C5-N7-C8-C9 -86°; N7-C8-C9-N10 -51° | 0.141
4: C2-C3-N4-H22 -165°; C2-C3-C5-O6 122°; C3-C5-N7-C8 7°; C5-N7-C8-C9 104°; N7-C8-C9-N10 178° | 0.155
5: C2-C3-N4-H22 -43°; C2-C3-C5-O6 -98°; C3-C5-N7-C8 -1°; C5-N7-C8-C9 90°; N7-C8-C9-N10 93° | 0.162

**C#C[C@@H](N)C(C)(C)c1cc(C(C)=O)ccc1CCO**

1: C2-C3-N4-H22 43°; C2-C3-C5-C6 -65°; C3-C5-C8-C9 -116°; C9-C10-C11-C12 1°; C15-C16-C17-C18 63° | 0.000
2: C2-C3-N4-H22 -168°; C2-C3-C5-C6 58°; C3-C5-C8-C9 113°; C9-C10-C11-C12 -1°; C15-C16-C17-C18 65° | 0.024
3: C2-C3-N4-H22 -63°; C2-C3-C5-C6 168°; C3-C5-C8-C9 91°; C9-C10-C11-C12 -180°; C15-C16-C17-C18 68° | 0.031
4: C2-C3-N4-H22 41°; C2-C3-C5-C6 -63°; C3-C5-C8-C9 12°; C9-C10-C11-C12 -178°; C15-C16-C17-C18 -79° | 0.049
5: C2-C3-N4-H22 -170°; C2-C3-C5-C6 57°; C3-C5-C8-C9 115°; C9-C10-C11-C12 -180°; C15-C16-C17-C18 64° | 0.051

**C#C[C@@H](N)[C@@]1([P@@](C)CC#N)S[C@@](C)(S)[C@@H](Cl)[C@@]1(N)C#N**

1: C2-C3-N4-H23 63°; C2-C3-C5-P6 89°; C3-C5-P6-C7 -36°; C5-P6-C8-C9 -168°; S11-C12-S14-H33 57° | 0.000
2: C2-C3-N4-H23 21°; C2-C3-C5-P6 57°; C3-C5-P6-C7 66°; C5-P6-C8-C9 89°; S11-C12-S14-H33 34° | 0.008
3: C2-C3-N4-H23 -54°; C2-C3-C5-P6 86°; C3-C5-P6-C7 -36°; C5-P6-C8-C9 -170°; S11-C12-S14-H33 -169° | 0.012
4: C2-C3-N4-H23 55°; C2-C3-C5-P6 78°; C3-C5-P6-C7 -32°; C5-P6-C8-C9 98°; S11-C12-S14-H33 59° | 0.017
5: C2-C3-N4-H23 -138°; C2-C3-C5-P6 -44°; C3-C5-P6-C7 -161°; C5-P6-C8-C9 -65°; S11-C12-S14-H33 -47° | 0.118

**C#C[C@@H](N)[C@@]1([P@@](C)CC#N)S[C@](C)(S)[C@H](Cl)[C@]1(N)C#N**

1: C2-C3-N4-H23 -153°; C2-C3-C5-P6 -87°; C3-C5-P6-C7 50°; C5-P6-C8-C9 -175°; S11-C12-S14-H33 -58°; hydrogen bond N4-H···N18 2.29 Å | 0.000
2: C2-C3-N4-H23 -158°; C2-C3-C5-P6 54°; C3-C5-P6-C7 164°; C5-P6-C8-C9 133°; S11-C12-S14-H33 -177°; hydrogen bond N18-H···N4 2.22 Å | 0.023
3: C2-C3-N4-H23 -161°; C2-C3-C5-P6 47°; C3-C5-P6-C7 52°; C5-P6-C8-C9 -160°; S11-C12-S14-H33 -66°; hydrogen bond N18-H···N4 2.26 Å | 0.051
4: C2-C3-N4-H23 -52°; C2-C3-C5-P6 -160°; C3-C5-P6-C7 -159°; C5-P6-C8-C9 -51°; S11-C12-S14-H33 180°; hydrogen bond N18-H···N10 2.17 Å | 0.069
5: C2-C3-N4-H23 -36°; C2-C3-C5-P6 -60°; C3-C5-P6-C7 -175°; C5-P6-C8-C9 -40°; S11-C12-S14-H33 -179°; hydrogen bond N4-H···N18 2.23 Å; hydrogen bond N18-H···N10 2.13 Å | 0.076